**Bonds broken and formed (calculated, isolated molecules, 298.15 K, bond dissociation enthalpies in kcal/mol, machine-learned potential, ±0.6 kcal/mol)**

C[Si](C)(C)C=C(C#N)C1CC1 + ClCl (chlorine) → C[Si](C)(C)C=C(C#N)C1CC1Cl + Cl (hydrogen chloride): ΔH -27.1 kcal/mol
  broken: C-H in C[Si](C)(C)C=C(C#N)C1CC1 108.8, Cl-Cl in ClCl (chlorine) 57.8
  formed: C-Cl in C[Si](C)(C)C=C(C#N)C1CC1Cl 90.7, H-Cl in Cl (hydrogen chloride) 103.0

Cc1ccc(C(=Cc2cccs2)C2CC2)cc1 + [H][H] (hydrogen) → Cc1ccccc1 (toluene) + C(=CC1CC1)c1cccs1: ΔH -4.6 kcal/mol
  broken: C-C in Cc1ccc(C(=Cc2cccs2)C2CC2)cc1 111.2, H-H in [H][H] (hydrogen) 104.1
  formed: C-H in Cc1ccccc1 (toluene) 112.9, C-H in C(=CC1CC1)c1cccs1 107.0